**Bonds broken and formed (computed, gas phase, 298.15 K, bond dissociation enthalpies in kJ/mol, ±2 kJ/mol)**

C#CC1CCCC1Cc1ccccc1 + O → OCc1ccccc1 + C#CC1CCCC1: ΔH 68.5 kJ/mol
  broken: C-C in C#CC1CCCC1Cc1ccccc1 320.8, O-H in O 496.4
  formed: C-O in OCc1ccccc1 340.2, C-H in C#CC1CCCC1 408.5

C#CC1CCCC1N(C)C + Cl → CCl + C#CC1CCCC1NC: ΔH 10.0 kJ/mol
  broken: C-N in C#CC1CCCC1N(C)C 324.7, Cl-H in Cl 431.1
  formed: C-Cl in CCl 349.7, N-H in C#CC1CCCC1NC 396.1

C#CC1CCCC1OC(C)=O + N → C#CN + CC(=O)OC1CCCC1: ΔH 47.0 kJ/mol
  broken: C-C in C#CC1CCCC1OC(C)=O 512.9, N-H in N 448.6
  formed: C-N in C#CN 505.5, C-H in CC(=O)OC1CCCC1 409.0